**Calculated tautomers (gas phase, 298.15 K, from a machine-learned potential, ±0.02 eV)**

tautomer A	tautomer B	ΔH (A to B) (eV)	ΔG (A to B) (eV)	B at equilibrium (%)
NC(=O)CC(=O)ON=CB(O)O	N=C(O)CC(=O)ON=CB(O)O	0.622	0.634	<1
NC(=O)CC(=O)ON=CB(O)O	N=C(O)C=C(O)ON=CB(O)O	1.178	1.207	<1
NC(=O)CC(=O)ON=CB(O)O	NC(O)=CC(=O)ON=CB(O)O	0.297	0.320	<1
NC(=O)CC(=O)ON=CB(O)O	NC(=O)C=C(O)ON=CB(O)O	0.371	0.362	<1